Heats of reaction, calculated (gas phase, 298.15 K, from a machine-learned potential, ±3 kJ/mol)

| reaction | type | reaction enthalpy (kJ/mol) | ΔG (kJ/mol) |
| --- | --- | --- | --- |
| O=CC1CC=CC(=O)C1 + O = O=C1C=CCC(C(O)O)C1 | hydration of the carbonyl group | -33.3 | 15.3 |
| O=CC1CC=CC(=O)C1 + O = O=CC1CCC(O)C(=O)C1 | addition of water to the C=C bond | -38.7 | 10.2 |